## Calculated deprotonation enthalpies (gas phase, 298.15 K, ±0.6 kcal/mol)

### CC(C)(C)N1CCC(S)CC1=O

ion formed	atom	deprotonation enthalpy (kcal/mol)
CC(C)(C)N1CCC([S-])CC1=O	S	344.2
CC(C)(C)N1CCC(S)[CH-]C1=O	C	364.2

### CC(C)(C)N1CCC(c2ccccc2)CC1=O

ion formed	atom	deprotonation enthalpy (kcal/mol)
CC(C)(C)N1CCC(c2ccccc2)[CH-]C1=O	C	369.2

### CC(C)C1CCN(C#N)C(=O)C1

ion formed	atom	deprotonation enthalpy (kcal/mol)
CC(C)C1[CH-]C(=O)N(C#N)CC1	C	354.7

### CC(C)C1CCN(C(=O)O)C(=O)C1

ion formed	atom	deprotonation enthalpy (kcal/mol)
CC(C)C1CCN(C(=O)[O-])C(=O)C1	O	345.1

### CC(C)C1CCN(C(C)C)C(=O)C1

ion formed	atom	deprotonation enthalpy (kcal/mol)
CC(C)C1[CH-]C(=O)N(C(C)C)CC1	C	374.1

### CC(C)C1CCN(C(F)(F)F)C(=O)C1

ion formed	atom	deprotonation enthalpy (kcal/mol)
CC(C)C1[CH-]C(=O)N(C(F)(F)F)CC1	C	360.6

### CC(C)C1CCN(C(N)=O)C(=O)C1

ion formed	atom	deprotonation enthalpy (kcal/mol)
CC(C)C1[CH-]C(=O)N(C(N)=O)CC1	C	356.8
CC(C)C1CCN(C([NH-])=O)C(=O)C1	N	361.7

### CC(C)C1CCN(C)C(=O)C1

ion formed	atom	deprotonation enthalpy (kcal/mol)
CC(C)C1[CH-]C(=O)N(C)CC1	C	374.5

### CC(C)C1CCN(C2CC2)C(=O)C1

ion formed	atom	deprotonation enthalpy (kcal/mol)
CC(C)C1[CH-]C(=O)N(C2CC2)CC1	C	372.8

### CC(C)C1CCN(C=O)C(=O)C1

ion formed	atom	deprotonation enthalpy (kcal/mol)
CC(C)C1[CH-]C(=O)N(C=O)CC1	C	355.6

### CC(C)C1CCN(CN)C(=O)C1

ion formed	atom	deprotonation enthalpy (kcal/mol)
CC(C)C1[CH-]C(=O)N(CN)CC1	C	370.2
CC(C)C1CCN(C[NH-])C(=O)C1	N	383.4

### CC(C)C1CCN(Cc2ccccc2)C(=O)C1

ion formed	atom	deprotonation enthalpy (kcal/mol)
CC(C)C1[CH-]C(=O)N(Cc2ccccc2)CC1	C	370.2